# Conformers, computed (isolated molecules, atoms numbered as in the SMILES, hydrogens last, ±0.1 kcal/mol)

## O=C(COC(F)(F)F)/N=C/B(O)O

conformer: shape | ΔE (kcal/mol)
- 1: O1-C2-C3-O4 157°; C2-C3-O4-C5 -86°; C3-O4-C5-F6 -66°; O1-C2-N9-C10 -63°; N9-C10-B11-O12 1° | 0.00
- 2: O1-C2-C3-O4 153°; C2-C3-O4-C5 121°; C3-O4-C5-F6 -179°; O1-C2-N9-C10 -63°; N9-C10-B11-O12 -178° | 0.72
- 3: O1-C2-C3-O4 -154°; C2-C3-O4-C5 85°; C3-O4-C5-F6 -175°; O1-C2-N9-C10 61°; N9-C10-B11-O12 178° | 2.78

## O=C(COC(F)(F)F)/N=C\Cc1ccccc1

- 1: O1-C2-C3-O4 -161°; C2-C3-O4-C5 90°; C3-O4-C5-F6 -54°; O1-C2-N9-C10 66°; N9-C10-C11-C12 -117° | 0.00
- 2: O1-C2-C3-O4 -10°; C2-C3-O4-C5 -92°; C3-O4-C5-F6 -69°; O1-C2-N9-C10 67°; N9-C10-C11-C12 -115° | 0.64
- 3: O1-C2-C3-O4 7°; C2-C3-O4-C5 -176°; C3-O4-C5-F6 -58°; O1-C2-N9-C10 -72°; N9-C10-C11-C12 -54° | 0.64
- 4: O1-C2-C3-O4 161°; C2-C3-O4-C5 177°; C3-O4-C5-F6 -62°; O1-C2-N9-C10 -75°; N9-C10-C11-C12 -53° | 0.66